Tautomers, computed (gas phase, 298.15 K, from a machine-learned potential, ±1.9 kJ/mol):

{"tautomer_a": "C=CC(N=C=O)NC(C)=O", "tautomer_b": "C=CC(N=C=O)N=C(C)O", "delta_h_a_to_b_kj_per_mol": 55.0, "delta_g_a_to_b_kj_per_mol": 56.0}
{"tautomer_a": "C=CC(N=C=O)NC(C)=O", "tautomer_b": "C=CC(N=C=O)NC(=C)O", "delta_h_a_to_b_kj_per_mol": 99.6, "delta_g_a_to_b_kj_per_mol": 103.2}
{"tautomer_a": "C=CC(N=C=O)[N+](=O)[O-]", "tautomer_b": "C=CC(N=C=O)=[N+]([O-])O", "delta_h_a_to_b_kj_per_mol": 13.6, "delta_g_a_to_b_kj_per_mol": 14.5}
{"tautomer_a": "C=CC(C=O)OC#N", "tautomer_b": "C=CC(=CO)OC#N", "delta_h_a_to_b_kj_per_mol": 6.7, "delta_g_a_to_b_kj_per_mol": 11.0}
{"tautomer_a": "C=CC(CC(=O)O)OC#N", "tautomer_b": "C=CC(C=C(O)O)OC#N", "delta_h_a_to_b_kj_per_mol": 97.3, "delta_g_a_to_b_kj_per_mol": 97.3}
{"tautomer_a": "C=CC(CC(C)=O)OC#N", "tautomer_b": "C=CC(C=C(C)O)OC#N", "delta_h_a_to_b_kj_per_mol": 41.0, "delta_g_a_to_b_kj_per_mol": 42.8}
{"tautomer_a": "C=CC(CC(C)=O)OC#N", "tautomer_b": "C=CC(CC(=C)O)OC#N", "delta_h_a_to_b_kj_per_mol": 48.2, "delta_g_a_to_b_kj_per_mol": 51.2}
{"tautomer_a": "C=CC(OC#N)C(=O)OC", "tautomer_b": "C=CC(OC#N)=C(O)OC", "delta_h_a_to_b_kj_per_mol": 85.6, "delta_g_a_to_b_kj_per_mol": 85.7}
{"tautomer_a": "C=CC(OC#N)OC(C)=O", "tautomer_b": "C=CC(OC#N)OC(=C)O", "delta_h_a_to_b_kj_per_mol": 107.7, "delta_g_a_to_b_kj_per_mol": 110.1}
{"tautomer_a": "C=CC(OC#N)[N+](=O)[O-]", "tautomer_b": "C=CC(OC#N)=[N+]([O-])O", "delta_h_a_to_b_kj_per_mol": 43.2, "delta_g_a_to_b_kj_per_mol": 43.7}
{"tautomer_a": "C=CC(CC(C)=O)OC(C)=N", "tautomer_b": "C=CC(C=C(C)O)OC(C)=N", "delta_h_a_to_b_kj_per_mol": 15.4, "delta_g_a_to_b_kj_per_mol": 21.0}
{"tautomer_a": "C=CC(CC(C)=O)OC(C)=N", "tautomer_b": "C=CC(CC(=C)O)OC(C)=N", "delta_h_a_to_b_kj_per_mol": 36.5, "delta_g_a_to_b_kj_per_mol": 43.6}
{"tautomer_a": "C=CC(OC(C)=N)C(=O)O", "tautomer_b": "C=CC(OC(C)=N)=C(O)O", "delta_h_a_to_b_kj_per_mol": 70.2, "delta_g_a_to_b_kj_per_mol": 72.7}
{"tautomer_a": "C=CC(OC(C)=N)OC(C)=O", "tautomer_b": "C=CC(OC(=C)O)OC(C)=N", "delta_h_a_to_b_kj_per_mol": 91.1, "delta_g_a_to_b_kj_per_mol": 97.6}
{"tautomer_a": "C=CC(OC(C)=N)[N+](=O)[O-]", "tautomer_b": "C=CC(OC(C)=N)=[N+]([O-])O", "delta_h_a_to_b_kj_per_mol": 48.2, "delta_g_a_to_b_kj_per_mol": 47.0}